Electron affinities of radicals, calculated (isolated molecules, 298.15 K, from a machine-learned potential, ±1.9 kJ/mol)

radical: anion, electron affinity (kJ/mol)
- CC(=O)N(C)C[NH]: CC(=O)N(C)C[NH-], 147.3
- [CH2]C(=O)N(C)CN(C)C: [CH2-]C(=O)N(C)CN(C)C, 162.6
- [CH2]C(=O)N(C)C[SiH3]: [CH2-]C(=O)N(C)C[SiH3], 162.8
- [CH2]C(=O)N(C)CCc1ccccc1: [CH2-]C(=O)N(C)CCc1ccccc1, 164.7
- CC(=O)N(C)[CH]C#N: CC(=O)N(C)[CH-]C#N, 167.7
- [CH2]C(=O)N(C)CN: [CH2-]C(=O)N(C)CN, 168.9
- [CH2]C(=O)N(C)CCCl: [CH2-]C(=O)N(C)CCCl, 175.1
- [CH2]C(=O)N(C)CC(F)F: [CH2-]C(=O)N(C)CC(F)F, 183.6
- [CH2]C(=O)N(C)CF: [CH2-]C(=O)N(C)CF, 183.7
- [CH2]C(=O)N(C)CCO: [CH2-]C(=O)N(C)CCO, 190.6
- [CH2]C(=O)N(C)CC#N: [CH2-]C(=O)N(C)CC#N, 201.2
- [CH2]C(=O)N(C)Cc1ccc(C#N)cc1: [CH2-]C(=O)N(C)Cc1ccc(C#N)cc1, 201.9
- [CH2]C(=O)N(C)C[N+](=O)[O-]: [CH2-]C(=O)N(C)C[N+](=O)[O-], 210.6
- CC(=O)N(C)CC[O]: CC(=O)N(C)CC[O-], 224.1